**Calculated bond strengths (gas phase, 298.15 K, some bonds left out, machine-learned potential, ±0.02 eV)**

CC(=O)C(=O)Cc1cccs1

| bond | radicals formed | bond dissociation enthalpy (eV) |
| --- | --- | --- |
| C-C | CC(=O)[C]=O + [CH2]c1cccs1 | 2.973 |
| C-C | C[C]=O (acetyl radical) + O=[C]Cc1cccs1 | 3.216 |
| C-H | CC(=O)C(=O)[CH]c1cccs1 + [H] (hydrogen atom) | 3.372 |
| C-C | [CH3] (methyl radical) + O=[C]C(=O)Cc1cccs1 | 3.665 |
| C-H | [CH2]C(=O)C(=O)Cc1cccs1 + [H] (hydrogen atom) | 4.129 |
| C-C | [CH2]C(=O)C(C)=O + [c]1cccs1 | 4.339 |
| C-H | CC(=O)C(=O)Cc1c[c]cs1 + [H] (hydrogen atom) | 5.009 |
| C-H | CC(=O)C(=O)Cc1[c]ccs1 + [H] (hydrogen atom) | 5.035 |
| C-H | CC(=O)C(=O)Cc1cc[c]s1 + [H] (hydrogen atom) | 5.105 |

CC(O[N+](=O)[O-])c1ccccc1

| bond | radicals formed | bond dissociation enthalpy (eV) |
| --- | --- | --- |
| N-O | CC([O])c1ccccc1 + O=[N+][O-] | 1.846 |
| C-O | C[CH]c1ccccc1 + [O][N+](=O)[O-] | 3.133 |
| C-C | [CH3] (methyl radical) + O=[N+]([O-])O[CH]c1ccccc1 | 3.473 |
| C-H | [CH2]C(O[N+](=O)[O-])c1ccccc1 + [H] (hydrogen atom) | 4.489 |
| C-H | CC(O[N+](=O)[O-])c1c[c]ccc1 + [H] (hydrogen atom) | 4.894 |
| C-H | CC(O[N+](=O)[O-])c1[c]cccc1 + [H] (hydrogen atom) | 4.901 |
| C-H | CC(O[N+](=O)[O-])c1cc[c]cc1 + [H] (hydrogen atom) | 4.902 |

CC(=O)Nc1ccc2c(O)c[nH]c2c1

| bond | radicals formed | bond dissociation enthalpy (eV) |
| --- | --- | --- |
| O-H | CC(=O)Nc1ccc2c([O])c[nH]c2c1 + [H] (hydrogen atom) | 3.219 |
| C-N | C[C]=O (acetyl radical) + [NH]c1ccc2c(O)c[nH]c2c1 | 3.497 |
| N-H | CC(=O)Nc1ccc2c(c1)[N]C=C2O + [H] (hydrogen atom) | 3.615 |
| C-C | [CH3] (methyl radical) + O=[C]Nc1ccc2c(O)c[nH]c2c1 | 3.804 |
| N-H | CC(=O)[N]c1ccc2c(O)c[nH]c2c1 + [H] (hydrogen atom) | 4.026 |
| C-H | [CH2]C(=O)Nc1ccc2c(O)c[nH]c2c1 + [H] (hydrogen atom) | 4.236 |
| C-N | CC([NH])=O + Oc1c[nH]c2c[c]ccc12 | 4.789 |
| C-H | CC(=O)Nc1ccc2c(O)[c][nH]c2c1 + [H] (hydrogen atom) | 4.838 |
| C-O | CC(=O)Nc1ccc2[c]c[nH]c2c1 + [OH] (hydroxyl radical) | 4.885 |
| C-H | CC(=O)Nc1c[c]c2c(O)c[nH]c2c1 + [H] (hydrogen atom) | 4.894 |
| C-H | CC(=O)Nc1[c]cc2c(O)c[nH]c2c1 + [H] (hydrogen atom) | 4.919 |
| C-H | CC(=O)Nc1[c]c2[nH]cc(O)c2cc1 + [H] (hydrogen atom) | 4.955 |

CSCCC(C)[N+](=O)[O-]

| bond | radicals formed | bond dissociation enthalpy (eV) |
| --- | --- | --- |
| C-N | C[CH]CCSC + O=[N+][O-] | 2.732 |
| C-S | C[S] + [CH2]CC(C)[N+](=O)[O-] | 3.167 |
| C-S | [CH3] (methyl radical) + CC(CC[S])[N+](=O)[O-] | 3.183 |
| C-C | [CH2]SC + [CH2]C(C)[N+](=O)[O-] | 3.613 |
| C-C | [CH2]CSC + C[CH][N+](=O)[O-] | 3.730 |
| C-C | CSCC[CH][N+](=O)[O-] + [CH3] (methyl radical) | 3.815 |
| C-H | CS[CH]CC(C)[N+](=O)[O-] + [H] (hydrogen atom) | 4.017 |
| C-H | CSCC[C](C)[N+](=O)[O-] + [H] (hydrogen atom) | 4.026 |
| C-H | [CH2]SCCC(C)[N+](=O)[O-] + [H] (hydrogen atom) | 4.047 |
| C-H | CSC[CH]C(C)[N+](=O)[O-] + [H] (hydrogen atom) | 4.293 |
| C-H | [CH2]C(CCSC)[N+](=O)[O-] + [H] (hydrogen atom) | 4.475 |